## Geometry, computed (isolated molecules, Å, at the energy minimum)

### NS(=O)(=O)[C@@H]1CCC[C@H](Cl)CC1, C7H14ClNO2S

26
NS(=O)(=O)[C@@H]1CCC[C@H](Cl)CC1
H 0.320 2.387 1.631
C -0.951 2.167 -0.057
O -0.956 -2.453 0.582
H 0.841 0.187 2.109
C 0.288 0.297 1.177
C -0.903 0.083 -1.570
C 0.900 -0.659 0.154
Cl -2.591 2.111 -2.185
C 0.291 1.764 0.737
H 1.988 -0.651 0.244
O 1.253 -3.204 -0.292
N 1.031 -2.526 2.085
H -1.184 -0.201 -2.583
H 1.227 0.349 -1.699
H -1.612 -0.405 -0.900
H 0.271 -2.691 2.729
H -0.264 2.058 -2.093
S 0.471 -2.348 0.545
H -1.003 3.253 -0.132
H 1.734 -3.250 2.125
H 0.722 -1.305 -1.882
H -1.839 1.844 0.490
H 1.202 1.996 0.177
H -0.741 -0.005 1.382
C -1.023 1.595 -1.462
C 0.528 -0.396 -1.312

Rotational constants (GHz): 1.511, 0.382, 0.347

### NS(=O)(=O)[C@@H]1CCC[C@@H](/N=N/c2cccnc2)C1, C11H16N4O2S

34
NS(=O)(=O)[C@@H]1CCC[C@@H](/N=N/c2cccnc2)C1
C -3.688 -3.476 1.194
H 1.061 2.539 1.021
N -0.921 0.018 0.004
H 0.422 2.165 -3.064
H -3.657 -1.520 2.126
H 4.032 -0.678 1.726
H -1.200 -2.082 -1.324
C 1.847 1.721 -1.513
C -0.617 2.118 -1.180
C -3.281 -2.157 1.338
H 0.860 0.932 1.720
H 0.259 0.559 -2.378
H -3.460 -5.251 0.003
H -4.399 -3.920 1.874
H -1.287 1.885 0.866
C -0.567 1.429 0.183
N 3.440 0.133 1.835
N -2.290 -3.736 -0.747
N -1.963 -0.291 0.611
H 3.649 0.654 2.674
C -2.355 -1.653 0.437
O 3.701 2.445 0.974
O 4.431 0.511 -0.419
H 2.085 2.772 -1.330
C -1.897 -2.474 -0.596
S 3.518 1.105 0.507
C 1.884 0.969 -0.184
H -0.474 3.189 -1.011
H -1.611 1.990 -1.610
H 2.605 1.323 -2.185
H 1.743 -0.100 -0.355
C 0.457 1.603 -2.131
C -3.163 -4.220 0.145
C 0.835 1.497 0.788

Rotational constants (GHz): 0.742, 0.175, 0.163

### NS(=O)(=O)[C@@H]1CCC[C@@H](NO)CNC1, C7H17N3O3S

31
NS(=O)(=O)[C@@H]1CCC[C@@H](NO)CNC1
N 2.387 -0.646 -2.233
H -2.183 0.153 -0.486
N -2.489 -1.625 2.573
H -0.441 1.154 -1.649
H -1.995 -1.517 0.064
H -0.926 -1.524 -1.867
C -1.453 -0.599 -0.160
O -3.169 0.687 1.948
H -0.403 1.877 1.936
O -1.376 0.321 3.640
H 1.667 -0.720 0.231
H 2.967 -0.522 -4.029
C 1.938 0.285 -0.102
H -3.474 -1.733 2.377
C 0.099 0.237 -1.892
C 1.588 0.395 -1.579
H 1.995 -1.535 -1.930
H 3.024 0.351 -0.023
H 1.931 1.355 -1.975
O 2.095 -0.624 -3.645
H 0.010 0.097 -2.969
N -0.480 -0.916 -1.198
C 1.330 1.320 0.839
C -0.193 1.317 1.025
S -2.037 -0.045 2.426
H 1.780 1.160 1.820
H 1.632 2.322 0.526
C -0.810 -0.088 1.132
H -0.077 -0.811 1.493
H -0.694 1.853 0.222
H -2.241 -1.978 3.486

Rotational constants (GHz): 1.422, 0.311, 0.284

### NS(=O)(=O)[C@@H]1CCC[C@@H](S[C@H]2CNC[C@@H]3SCC[C@@H]32)C1, C13H24N2O2S3

44
NS(=O)(=O)[C@@H]1CCC[C@@H](S[C@H]2CNC[C@@H]3SCC[C@@H]32)C1
S 1.469 -3.063 0.111
H 0.154 0.785 -0.684
H 0.706 4.268 0.477
S -1.591 0.830 0.934
C 1.946 2.660 -0.238
C -1.647 0.964 -1.825
C 0.647 3.183 0.378
H -1.031 -1.270 -0.019
H 1.100 -0.342 0.932
C -0.483 2.835 -0.585
H 2.118 1.613 0.011
H -2.103 -3.795 2.485
H 2.482 -1.642 -1.260
H -0.316 3.038 -4.073
H 0.422 -0.500 2.540
C -1.004 -0.886 1.000
H -1.493 -3.583 0.852
N 2.679 -2.041 -0.352
H 2.811 3.233 0.086
H -1.776 3.290 -3.130
H -0.009 -2.988 3.449
H 0.481 2.757 1.367
C 0.966 -2.366 1.677
H -2.618 1.459 -1.735
N -1.052 1.356 -3.094
O 0.416 -2.920 -0.850
C -0.805 2.785 -3.132
O 2.048 -4.342 0.382
H -1.832 -0.110 -1.835
C -0.019 -3.291 2.398
C 0.423 -0.943 1.541
H 1.909 -2.344 2.227
H -2.949 -1.675 1.471
C -1.932 -1.736 1.858
H -0.179 0.859 -3.228
H -1.947 -1.341 2.879
H 3.574 -2.508 -0.328
H 0.340 -4.318 2.357
H -0.031 4.418 -1.972
C -1.446 -3.183 1.866
C -0.788 1.336 -0.616
H -1.400 3.373 -0.321
C 0.003 3.327 -1.955
S 1.758 2.820 -2.046

Rotational constants (GHz): 0.437, 0.171, 0.151

### NS(=O)(=O)[C@@H]1CCC[C@@H](S[C@H]2CNC[C@@H]3SCC[C@H]32)C1, C13H24N2O2S3

44
NS(=O)(=O)[C@@H]1CCC[C@@H](S[C@H]2CNC[C@@H]3SCC[C@H]32)C1
S -2.509 2.869 0.088
C -2.305 -1.522 -0.406
H 3.675 -0.191 0.095
C 4.536 -2.669 -0.049
H -3.494 1.782 -1.680
H 2.036 -0.842 3.322
H -4.018 -0.892 -1.579
H 0.741 0.946 2.501
C -1.638 0.698 -1.375
H 1.932 0.425 -1.435
H 4.700 -3.720 -0.274
H -0.856 4.119 -0.704
H 2.189 1.591 0.596
H -4.435 -1.557 -0.016
C 1.324 0.907 0.556
C 2.262 -0.426 2.342
H -4.777 0.876 0.076
C -2.898 1.407 -0.846
C -3.714 -0.923 -0.531
N -1.773 3.840 -1.023
H -1.047 -0.055 0.559
C 1.654 -0.118 -0.529
H 0.452 1.502 0.300
C 3.395 -2.066 -0.872
H -1.859 0.280 -2.359
H -2.140 -2.236 -1.216
N 1.078 0.264 1.836
C -1.218 -0.436 -0.447
H -3.376 0.487 1.058
C -3.761 0.491 0.036
O -3.743 3.480 0.469
H 3.135 0.237 2.441
H 2.608 -2.807 -1.022
H 1.721 -2.182 1.271
H -2.204 -2.074 0.528
C 2.583 -1.519 1.340
S 0.301 -1.268 -0.970
H 3.749 -1.740 -1.850
O -1.516 2.538 1.069
S 4.066 -2.499 1.717
H 5.464 -2.126 -0.213
H -2.356 4.635 -1.246
H -0.828 1.412 -1.523
C 2.861 -0.918 -0.031

Rotational constants (GHz): 0.574, 0.138, 0.127

### NS(=O)(=O)[C@@H]1CCC[C@@H](S[C@H]2CNC[C@H]3SCC[C@@H]23)C1, C13H24N2O2S3

44
NS(=O)(=O)[C@@H]1CCC[C@@H](S[C@H]2CNC[C@H]3SCC[C@@H]23)C1
O -0.531 -2.952 0.523
N -1.915 -4.745 -0.494
H 0.870 -0.693 3.054
C 2.222 2.024 1.748
N 1.570 4.242 0.802
C 0.778 0.370 3.272
H -1.102 -5.251 -0.174
H 1.328 2.109 -0.913
H -0.444 3.769 0.914
H -2.357 -0.394 -2.410
H 1.318 0.003 -1.845
C 1.027 1.347 1.061
H -0.407 2.021 2.537
C 1.979 3.514 1.996
H 3.125 1.900 1.148
C -0.692 -0.170 -1.075
H 1.318 -2.198 -3.017
H 0.316 0.489 4.249
C -0.725 -2.696 -2.588
C 0.556 2.171 -0.140
H -2.777 -5.150 -0.158
H 0.062 -0.054 -3.074
H -2.821 -2.718 -2.076
H -0.379 -0.570 -0.110
C 0.009 1.084 2.167
S -1.817 -3.153 -0.076
C -2.019 -0.819 -1.461
H 2.878 3.971 2.407
H -1.033 -2.396 -3.594
C 0.381 3.652 0.207
H 1.194 3.632 2.745
H -0.824 0.474 1.819
H -0.591 -3.777 -2.611
H 0.117 4.209 -0.692
C 0.377 -0.478 -2.116
C 0.581 -1.986 -2.241
S -1.010 1.601 -0.866
H -2.785 -0.605 -0.716
H 1.375 0.373 0.701
H 2.324 4.255 0.125
S 2.451 1.112 3.308
H 0.976 -2.376 -1.303
C -1.887 -2.332 -1.663
O -3.013 -2.812 0.628

Rotational constants (GHz): 0.463, 0.157, 0.136